**Calculated electron affinities of radicals (gas phase, 298.15 K, ±0.5 kcal/mol)**

| radical | anion | electron affinity (kcal/mol) |
| --- | --- | --- |
| [CH2]C(=O)CC(C)C(N)=O | [CH2-]C(=O)CC(C)C(N)=O | 58.3 |
| CC(=O)[CH]C(C)C(N)=O | CC(=O)[CH-]C(C)C(N)=O | 55.1 |
| C[C](CC(C)=O)C(N)=O | CC(=O)C[C-](C)C(N)=O | 39.5 |
| CC(=O)CC(C)C([NH])=O | CC(=O)CC(C)C([NH-])=O | 70.3 |
| CP(C)[CH]C(=O)N=[N+]=[N-] | CP(C)[CH-]C(=O)N=[N+]=[N-] | 57.5 |